# Bond dissociation enthalpy by substituent (calculated, isolated molecules, 298.15 K, machine-learned potential, ±0.5 kcal/mol)

substituent	molecule	product	bond dissociation enthalpy (kcal/mol)
phenyl	CSCCCc1ccccc1	CSCC[CH]c1ccccc1 + [H]	88.5
formyl	CSCCCC=O	CSCC[CH]C=O + [H]	91.2
amino	CSCCCN	CSCC[CH]N + [H]	92.1
acetamido	CSCCCNC(C)=O	CSCC[CH]NC(C)=O + [H]	92.6
carboxy	CSCCCC(=O)O	CSCC[CH]C(=O)O + [H]	94.0
carbamoyl	CSCCCC(N)=O	CSCC[CH]C(N)=O + [H]	94.4
mercapto	CSCCCS	CSCC[CH]S + [H]	94.7
methoxy	COCCCSC	CO[CH]CCSC + [H]	95.4
chloro	CSCCCCl	CSCC[CH]Cl + [H]	98.0
benzyl	CSCCCCc1ccccc1	CSCC[CH]Cc1ccccc1 + [H]	98.3
ethyl	CCCCCSC	CC[CH]CCSC + [H]	98.9
isopropyl	CSCCCC(C)C	CSCC[CH]C(C)C + [H]	99.0
allyl	C=CCCCCSC	C=CC[CH]CCSC + [H]	99.1
aminomethyl	CSCCCCN	CSCC[CH]CN + [H]	99.1
bromo	CSCCCBr	CSCC[CH]Br + [H]	99.1
fluoro	CSCCCF	CSCC[CH]F + [H]	100.0
fluoromethyl	CSCCCCF	CSCC[CH]CF + [H]	100.2
propargyl	C#CCCCCSC	C#CC[CH]CCSC + [H]	100.8
H	CCCSC	[CH2]CCSC + [H]	101.4
trifluoromethyl	CSCCCC(F)(F)F	CSCC[CH]C(F)(F)F + [H]	102.1